Calculated positions (Å), relaxed molecules. Atoms in the order of the SMILES, hydrogens last

20
C5H9NO3SSi
C 0.450 1.018 -2.809
S -0.206 -0.393 -1.921
O 0.834 -1.445 -1.922
C -0.201 0.314 -0.227
C 1.222 0.637 0.203
O 1.903 1.560 -0.171
N 1.601 -0.335 1.096
C 0.603 -1.239 1.431
O 0.738 -2.170 2.180
C -0.662 -0.787 0.736
Si -1.919 -0.175 2.008
H 1.422 1.291 -2.409
H -0.253 1.846 -2.727
H 0.526 0.697 -3.846
H -0.811 1.218 -0.253
H 2.534 -0.392 1.475
H -1.090 -1.649 0.220
H -3.078 0.350 1.262
H -1.290 0.922 2.770
H -2.321 -1.269 2.901

Bonds of each atom but hydrogen, with their lengths:
C1: S2 1.792, H12 1.086, H13 1.089, H14 1.088
S2: C1 1.792, O3 1.479, C4 1.836
O3: S2 1.479
C4: S2 1.836, C5 1.521, C10 1.534, H15 1.091
C5: C4 1.521, O6 1.206, N7 1.373
O6: C5 1.206
N7: C5 1.373, C8 1.388, H16 1.009
C8: N7 1.388, O9 1.202, C10 1.512
O9: C8 1.202
C10: C4 1.534, C8 1.512, Si11 1.890, H17 1.092
Si11: C10 1.890, H18 1.475, H19 1.476, H20 1.468

Double bonds: S2=O3, C5=O6, C8=O9

SMILES: C[S@@](=O)[C@@H]1C(=O)NC(=O)[C@H]1[SiH3]

18
C6H8O3S
O -0.651 1.234 0.613
C -0.993 0.436 -0.238
C -2.363 0.046 -0.565
C -3.466 0.541 0.026
S -3.626 1.719 1.280
O -0.114 -0.216 -1.019
C 1.268 0.097 -0.787
C 1.803 -0.640 0.398
C 3.200 -1.068 0.413
O 2.152 -2.006 0.169
H -2.475 -0.694 -1.343
H -4.427 0.173 -0.308
H -2.309 1.925 1.437
H 1.783 -0.227 -1.686
H 1.376 1.172 -0.649
H 1.303 -0.457 1.340
H 3.709 -1.181 1.360
H 3.828 -0.853 -0.443

Bonds of each atom but hydrogen, with their lengths:
O1: C2 1.216
C2: O1 1.216, C3 1.461, O6 1.345
C3: C2 1.461, C4 1.346, H11 1.080
C4: C3 1.346, S5 1.728, H12 1.082
S5: C4 1.728, H13 1.342
O6: C2 1.345, C7 1.436
C7: O6 1.436, C8 1.495, H14 1.086, H15 1.089
C8: C7 1.495, C9 1.461, O10 1.428, H16 1.082
C9: C8 1.461, O10 1.427, H17 1.081, H18 1.083
O10: C8 1.428, C9 1.427

Double bonds: O1=C2, C3=C4

SMILES: O=C(/C=C\S)OC[C@@H]1CO1

16
C7H6N2O
C 0.793 1.382 -4.401
C 0.345 1.146 -3.307
C -0.256 0.864 -2.044
N 0.447 0.742 -0.983
C -0.293 0.509 0.203
O -1.302 1.111 0.483
C 0.349 -0.513 1.101
C -0.486 -0.757 2.352
C 0.136 -1.759 3.215
N 0.646 -2.555 3.881
H 1.209 1.592 -5.356
H -1.341 0.758 -2.023
H 1.349 -0.160 1.352
H 0.493 -1.433 0.531
H -1.485 -1.094 2.083
H -0.606 0.169 2.911

Bonds of each atom but hydrogen, with their lengths:
C1: C2 1.206, H11 1.063
C2: C1 1.206, C3 1.427
C3: C2 1.427, N4 1.279, H12 1.090
N4: C3 1.279, C5 1.417
C5: N4 1.417, O6 1.208, C7 1.504
O6: C5 1.208
C7: C5 1.504, C8 1.524, H13 1.090, H14 1.092
C8: C7 1.524, C9 1.461, H15 1.088, H16 1.088
C9: C8 1.461, N10 1.156
N10: C9 1.156

Double bonds: C3=N4, C5=O6
Triple bonds: C1#C2, C9#N10

SMILES: C#C/C=N/C(=O)CCC#N

15
C8H5NS
C -3.453 -1.548 0.707
C -2.141 -0.972 0.440
C -1.051 -0.499 0.219
C 0.216 0.072 -0.040
C 1.439 -0.557 -0.091
C 2.499 0.330 -0.376
C 2.066 1.623 -0.540
C 2.860 2.760 -0.837
N 3.504 3.693 -1.080
S 0.363 1.761 -0.345
H -4.199 -1.123 0.038
H -3.435 -2.626 0.561
H -3.759 -1.346 1.733
H 1.554 -1.616 0.074
H 3.536 0.045 -0.462

Bonds of each atom but hydrogen, with their lengths:
C1: C2 1.458, H11 1.088, H12 1.088, H13 1.090
C2: C1 1.458, C3 1.209
C3: C2 1.209, C4 1.414
C4: C3 1.414, C5 1.376, S10 1.723
C5: C4 1.376, C6 1.411, H14 1.078
C6: C5 1.411, C7 1.373, H15 1.079
C7: C6 1.373, C8 1.418, S10 1.720
C8: C7 1.418, N9 1.159
N9: C8 1.159
S10: C4 1.723, C7 1.720

Triple bonds: C2#C3, C8#N9
Aromatic bonds: C4:C5, C4:S10, C5:C6, C6:C7, C7:S10

SMILES: CC#Cc1ccc(C#N)s1

23
C7H11BO3Si
O -0.903 3.825 1.367
B -1.769 2.845 1.009
O -3.045 3.139 0.648
C -1.295 1.338 1.010
O 0.076 1.297 1.447
Si 0.835 -0.151 1.609
C 0.905 -1.077 0.002
C 1.757 -0.663 -1.031
C 1.793 -1.336 -2.245
C 0.972 -2.442 -2.449
C 0.119 -2.870 -1.439
C 0.088 -2.191 -0.224
H -0.057 3.426 1.594
H -3.220 4.081 0.684
H -1.920 0.734 1.676
H -1.384 0.899 0.012
H 2.184 0.183 2.093
H 0.100 -0.994 2.578
H 2.403 0.195 -0.884
H 2.458 -1.004 -3.029
H 0.999 -2.969 -3.393
H -0.519 -3.728 -1.595
H -0.578 -2.535 0.558

Bonds of each atom but hydrogen, with their lengths:
O1: B2 1.356, H13 0.963
B2: O1 1.356, O3 1.358, C4 1.580
O3: B2 1.358, H14 0.959
C4: B2 1.580, O5 1.440, H15 1.095, H16 1.094
O5: C4 1.440, Si6 1.643
Si6: O5 1.643, C7 1.856, H17 1.472, H18 1.480
C7: Si6 1.856, C8 1.402, C12 1.400
C8: C7 1.402, C9 1.389, H19 1.084
C9: C8 1.389, C10 1.392, H20 1.080
C10: C9 1.392, C11 1.390, H21 1.081
C11: C10 1.390, C12 1.392, H22 1.081
C12: C7 1.400, C11 1.392, H23 1.083

Aromatic bonds: C7:C8, C7:C12, C8:C9, C9:C10, C10:C11, C11:C12

SMILES: OB(O)CO[SiH2]c1ccccc1

25
C12H9F3O
O -0.358 4.369 -0.003
C -1.160 4.690 0.851
C -1.894 3.773 1.737
C -1.789 2.425 1.749
C -0.948 1.617 0.901
C -0.939 0.274 1.017
C -0.143 -0.656 0.219
C -0.287 -2.029 0.443
C 0.440 -2.954 -0.291
C 1.328 -2.512 -1.265
C 2.140 -3.518 -2.021
F 2.668 -3.007 -3.137
F 1.408 -4.582 -2.375
F 3.160 -3.983 -1.283
C 1.489 -1.149 -1.499
C 0.758 -0.230 -0.764
H -1.388 5.758 1.011
H -2.571 4.248 2.434
H -2.398 1.885 2.467
H -0.337 2.131 0.175
H -1.581 -0.181 1.765
H -0.980 -2.371 1.199
H 0.315 -4.012 -0.111
H 2.178 -0.811 -2.258
H 0.892 0.824 -0.958

Bonds of each atom but hydrogen, with their lengths:
O1: C2 1.215
C2: O1 1.215, C3 1.471, H17 1.104
C3: C2 1.471, C4 1.352, H18 1.082
C4: C3 1.352, C5 1.442, H19 1.085
C5: C4 1.442, C6 1.348, H20 1.079
C6: C5 1.348, C7 1.461, H21 1.086
C7: C6 1.461, C8 1.399, C16 1.400
C8: C7 1.399, C9 1.387, H22 1.081
C9: C8 1.387, C10 1.390, H23 1.080
C10: C9 1.390, C11 1.498, C15 1.392
C11: C10 1.498, F12 1.336, F13 1.339, F14 1.342
F12: C11 1.336
F13: C11 1.339
F14: C11 1.342
C15: C10 1.392, C16 1.385, H24 1.079
C16: C7 1.400, C15 1.385, H25 1.080

Double bonds: O1=C2, C3=C4, C5=C6
Aromatic bonds: C7:C8, C7:C16, C8:C9, C9:C10, C10:C15, C15:C16

SMILES: O=C/C=C\C=C\c1ccc(C(F)(F)F)cc1